## Calculated conformers of ClC[C@H](c1ccccc1)c1ccc(Cl)cc1 (gas phase, atoms numbered as in the SMILES, hydrogens last, ±0.4 kJ/mol)

conformer: shape, energy above the lowest (kJ/mol)
1: Cl1-C2-C3-C4 -172°; C2-C3-C4-C5 -85°; C2-C3-C10-C11 21°, 0.0
2: Cl1-C2-C3-C4 -62°; C2-C3-C4-C5 159°; C2-C3-C10-C11 -90°, 0.6
3: Cl1-C2-C3-C4 -66°; C2-C3-C4-C5 -71°; C2-C3-C10-C11 23°, 2.8
4: Cl1-C2-C3-C4 61°; C2-C3-C4-C5 -91°; C2-C3-C10-C11 1°, 4.9